One bond to hydrogen stretched or pressed, calculated positions (pm) and forces (nN, ±0.014). Atoms in the order of the SMILES, hydrogens last

molecule,bond,relaxed length (pm),length (pm),"force on H, away from its neighbour (nN)",energy above the relaxed shape (zJ)
C=C[C@@H](O/C=C/C(C)=O)C1CC1,C11–H24,108.0,99.4,6.267,25
O=[N+]([O-])c1ccc(/C=C\[C@@H]2C[C@@H]2S)cc1,C5–H16,107.8,99.2,6.369,25
O=C(O)C/C=N/O,O3–H8,96.5,85.0,13.996,70
O=C(CB(O)O)SCCO,C3–H12,109.2,130.9,-6.305,84
C[S@@](=O)CC(=O)NCCC(=O)O,C1–H15,108.7,119.6,-4.374,26
COC(=O)/C=C\C=N/F,C6–H14,107.9,140.1,-7.863,170

C=C[C@@H](O/C=C/C(C)=O)C1CC1

atom x y z Fx Fy Fz
C1 -181.8 -41.7 161.8 0.011 -0.001 0.017
C2 -164.3 -73.3 33.8 -0.015 -0.018 0.027
C3 -87.2 10.9 -63.1 -0.038 0.024 -0.038
O4 5.1 -70.0 -137.9 -0.014 0.005 -0.009
C5 118.1 -108.6 -77.6 0.005 0.004 -0.017
C6 159.7 -83.4 47.6 0.036 -0.008 0.027
C7 291.4 -134.9 89.7 -0.025 0.014 0.028
C8 330.7 -104.6 232.2 0.016 -0.002 0.005
O9 364.7 -198.0 15.8 0.001 -0.004 -0.005
C10 -177.3 75.7 -163.9 0.008 -0.025 -0.062
C11 -236.3 209.4 -130.1 -1.534 -2.422 -5.316
C12 -129.0 198.6 -234.8 -0.016 -0.014 -0.080
H13 -242.6 -102.6 227.2 0.005 0.008 -0.009
H14 -135.8 46.5 204.7 -0.006 0.002 -0.003
H15 -210.5 -162.0 -8.0 0.006 -0.003 -0.004
H16 -31.1 88.5 -10.0 0.003 -0.004 0.014
H17 181.0 -166.5 -143.9 -0.013 0.004 0.007
H18 100.2 -29.2 119.5 0.005 -0.004 -0.013
H19 332.2 3.3 248.3 -0.009 -0.016 -0.006
H20 428.6 -146.4 252.9 -0.004 -0.001 0.005
H21 257.0 -146.7 300.8 0.007 0.010 -0.018
H22 -239.0 6.9 -220.1 0.016 0.002 -0.004
H23 -337.3 229.5 -162.2 -0.006 -0.045 -0.092
H24 -211.6 249.3 -42.5 1.579 2.513 5.520
H25 -30.1 234.3 -209.8 -0.033 -0.004 0.011
H26 -157.1 211.6 -338.2 0.017 -0.016 0.018

O=[N+]([O-])c1ccc(/C=C\[C@@H]2C[C@@H]2S)cc1

atom x y z Fx Fy Fz
O1 -93.4 421.6 -246.5 -0.011 -0.070 -0.033
N2 -53.9 429.3 -131.1 0.001 -0.007 -0.009
O3 -47.4 532.9 -66.6 0.013 0.030 0.046
C4 -11.5 305.4 -65.3 0.084 -0.018 0.175
C5 -19.0 186.2 -135.6 1.993 0.085 5.777
C6 21.1 69.3 -72.8 0.041 0.044 0.123
C7 68.2 70.8 59.1 0.001 -0.006 -0.033
C8 112.8 -51.3 127.7 0.012 0.039 0.007
C9 58.2 -173.5 118.2 0.014 -0.045 0.026
C10 -63.3 -208.9 42.9 0.003 0.042 -0.015
C11 -129.2 -341.8 67.1 -0.091 -0.024 0.011
C12 -59.9 -317.5 -63.6 -0.016 0.016 -0.027
S13 88.7 -409.8 -96.1 0.009 -0.002 0.013
C14 77.0 193.7 125.5 0.007 -0.035 0.042
C15 36.5 311.5 64.7 -0.027 0.013 -0.057
H16 -51.7 186.5 -229.3 -2.100 -0.025 -6.013
H17 18.5 -23.8 -127.5 -0.001 -0.028 -0.022
H18 197.3 -39.0 194.4 -0.004 0.000 -0.002
H19 105.2 -253.7 173.7 -0.010 0.013 -0.012
H20 -129.3 -126.6 19.0 0.015 -0.023 0.010
H21 -79.9 -408.2 136.6 0.012 -0.010 0.013
H22 -237.1 -346.5 67.1 0.050 0.003 -0.014
H23 -123.2 -300.9 -149.6 0.014 -0.003 0.012
H24 161.2 -308.7 -145.8 -0.005 -0.002 -0.009
H25 115.1 196.4 226.7 -0.005 0.003 -0.015
H26 41.6 406.4 115.4 0.004 0.012 0.008

O=C(O)C/C=N/O

atom x y z Fx Fy Fz
O1 -160.2 -34.2 -134.2 0.147 -0.031 -0.149
C2 -41.1 -45.3 -145.1 0.149 0.046 0.484
O3 20.2 -68.6 -262.7 9.661 0.755 9.556
C4 58.6 -37.4 -32.5 -0.098 0.055 0.004
C5 -5.9 0.2 96.4 0.061 0.027 -0.022
N6 41.6 99.3 160.6 -0.039 -0.013 0.020
O7 -29.3 119.5 279.5 0.020 -0.008 -0.028
H8 -41.2 -73.1 -321.3 -9.886 -0.786 -9.881
H9 106.5 -135.3 -25.1 0.009 -0.026 -0.002
H10 136.5 34.2 -58.1 -0.002 -0.006 -0.007
H11 -91.3 -55.4 133.6 -0.026 -0.016 0.014
H12 13.9 196.7 316.7 0.004 0.008 0.013

O=C(CB(O)O)SCCO

atom x y z Fx Fy Fz
O1 -47.2 -113.1 243.8 0.008 -0.061 -0.115
C2 -26.9 -58.8 136.9 -0.136 0.307 -0.137
C3 -31.9 -130.2 4.6 -2.786 2.875 -3.530
B4 -90.0 -278.2 8.7 -0.225 0.117 -0.232
O5 -119.8 -344.0 122.8 0.042 0.058 0.017
O6 -107.8 -338.6 -112.1 0.022 -0.035 0.026
S7 12.7 113.7 143.1 0.003 -0.039 -0.052
C8 38.2 162.4 -29.6 0.047 0.073 0.068
C9 89.8 305.6 -30.3 -0.002 0.000 0.045
O10 106.0 353.2 -162.5 0.002 -0.002 -0.010
H11 70.2 -134.3 -34.7 -0.133 0.213 -0.238
H12 -98.0 -58.6 -82.8 3.164 -3.479 4.200
H13 -102.4 -286.7 198.9 -0.010 -0.023 -0.002
H14 -141.6 -427.8 -102.0 0.010 -0.001 0.000
H15 111.1 96.2 -76.2 -0.003 -0.011 -0.012
H16 -55.4 157.4 -84.8 -0.006 0.003 -0.007
H17 183.0 312.3 26.4 -0.009 0.009 -0.014
H18 17.2 371.6 16.8 0.011 -0.005 -0.003
H19 182.0 309.7 -201.5 0.003 0.004 -0.009

C[S@@](=O)CC(=O)NCCC(=O)O

atom x y z Fx Fy Fz
C1 -239.2 -62.9 38.2 2.871 -0.190 -2.744
S2 -176.9 22.7 182.8 0.053 -0.058 -0.151
O3 -50.8 -45.3 224.0 -0.002 0.014 0.027
C4 -128.4 176.9 99.9 0.016 -0.025 0.003
C5 -29.8 157.2 -13.8 -0.033 0.041 -0.099
O6 -55.7 192.3 -127.8 0.041 -0.031 0.110
N7 87.1 100.2 23.4 -0.006 0.018 -0.036
C8 186.0 62.8 -75.9 -0.015 -0.014 0.025
C9 146.7 -63.6 -152.0 -0.044 0.015 -0.041
C10 107.7 -175.7 -59.6 0.031 -0.015 0.025
O11 12.3 -247.7 -74.1 0.010 -0.018 -0.017
O12 191.6 -186.6 45.3 0.026 0.050 -0.045
H13 -325.7 -8.3 0.7 0.072 0.004 -0.086
H14 -268.6 -162.0 71.6 0.098 -0.062 -0.086
H15 -154.2 -72.2 -45.4 -3.143 0.292 3.029
H16 -85.4 238.1 179.1 0.010 0.026 0.017
H17 -218.5 224.1 61.6 -0.014 0.006 -0.009
H18 86.6 50.7 111.9 -0.003 -0.016 0.029
H19 280.4 48.2 -24.2 0.002 0.009 -0.010
H20 196.4 145.0 -146.2 0.004 0.006 0.003
H21 230.5 -97.2 -213.3 0.006 -0.004 -0.003
H22 62.0 -44.3 -217.5 0.045 -0.007 0.028
H23 154.0 -253.5 103.8 -0.023 -0.044 0.030

COC(=O)/C=C\C=N/F

atom x y z Fx Fy Fz
C1 -206.5 215.9 58.6 0.020 0.026 -0.003
O2 -143.8 94.2 100.9 0.025 -0.045 0.007
C3 -48.8 48.9 17.9 0.004 0.102 -0.092
O4 -17.4 105.3 -84.1 -0.003 0.003 -0.011
C5 8.4 -76.9 71.1 0.182 -0.542 0.303
C6 104.8 -149.5 12.3 1.965 -5.637 3.182
C7 169.3 -116.0 -113.8 0.113 -0.450 0.303
N8 261.4 -183.1 -172.1 0.089 -0.120 0.010
F9 293.8 -297.4 -96.0 0.149 0.003 -0.215
H10 -132.4 295.0 49.6 -0.019 -0.020 -0.001
H11 -255.3 201.5 -37.4 0.003 0.006 0.006
H12 -278.9 239.5 135.6 0.007 -0.010 -0.010
H13 -33.3 -110.5 165.0 -0.016 0.055 -0.040
H14 148.2 -267.0 75.1 -2.448 6.599 -3.505
H15 140.6 -27.0 -168.0 -0.070 0.032 0.066